Conformers, computed (gas phase, atoms numbered as in the SMILES, hydrogens last, machine-learned potential, ±0.1 kcal/mol)

CC(=O)CO[C@](c1nnns1)(C(F)(F)F)[C@]1(C=O)C[C@]1(N)O

| conformer | shape | energy above the lowest (kcal/mol) |
| --- | --- | --- |
| 1 | C1-C2-C4-O5 -171°; C2-C4-O5-C6 -143°; C4-O5-C6-C7 47°; O5-C6-C7-N8 -117°; O5-C6-C12-F13 60°; hydrogen bond O22-H···O3 2.01 Å; hydrogen bond O22-H···O5 2.09 Å | 0.00 |
| 2 | C1-C2-C4-O5 170°; C2-C4-O5-C6 101°; C4-O5-C6-C7 -23°; O5-C6-C7-N8 105°; O5-C6-C12-F13 -178°; hydrogen bond N21-H···O18 2.25 Å | 2.96 |
| 3 | C1-C2-C4-O5 -21°; C2-C4-O5-C6 154°; C4-O5-C6-C7 27°; O5-C6-C7-N8 -107°; O5-C6-C12-F13 57°; hydrogen bond N21-H···O18 2.27 Å | 3.11 |
| 4 | C1-C2-C4-O5 176°; C2-C4-O5-C6 111°; C4-O5-C6-C7 51°; O5-C6-C7-N8 37°; O5-C6-C12-F13 178°; hydrogen bond N21-H···O18 2.18 Å | 3.71 |
| 5 | C1-C2-C4-O5 27°; C2-C4-O5-C6 -156°; C4-O5-C6-C7 64°; O5-C6-C7-N8 13°; O5-C6-C12-F13 -40°; hydrogen bond N21-H···O18 2.19 Å | 5.94 |

CC(=O)CO[C@](c1nnns1)(C(F)(F)F)[C@]1(C=O)C[C@@]1(N)O

| conformer | shape | energy above the lowest (kcal/mol) |
| --- | --- | --- |
| 1 | C1-C2-C4-O5 -11°; C2-C4-O5-C6 177°; C4-O5-C6-C7 -74°; O5-C6-C7-N8 67°; O5-C6-C12-F13 56°; hydrogen bond O22-H···O18 1.86 Å | 0.00 |
| 2 | C1-C2-C4-O5 -172°; C2-C4-O5-C6 116°; C4-O5-C6-C7 50°; O5-C6-C7-N8 -114°; O5-C6-C12-F13 59°; hydrogen bond O22-H···O18 1.88 Å | 2.15 |
| 3 | C1-C2-C4-O5 168°; C2-C4-O5-C6 -114°; C4-O5-C6-C7 46°; O5-C6-C7-N8 2°; O5-C6-C12-F13 -164°; hydrogen bond O22-H···O18 1.87 Å | 4.67 |